Conformers, computed (gas phase, atoms numbered as in the SMILES, hydrogens last, ±0.4 kJ/mol)

CP(C)COC(=O)C[N+](=O)[O-]

conformer: shape | ΔE (kJ/mol)
1: C1-P2-C4-O5 51°; P2-C4-O5-C6 -102°; C4-O5-C6-O7 -6°; O5-C6-C8-N9 -26°; C6-C8-N9-O10 110° | 0.0
2: C1-P2-C4-O5 52°; P2-C4-O5-C6 -167°; C4-O5-C6-O7 -1°; O5-C6-C8-N9 -2°; C6-C8-N9-O10 -88° | 2.4
3: C1-P2-C4-O5 51°; P2-C4-O5-C6 -99°; C4-O5-C6-O7 0°; O5-C6-C8-N9 -160°; C6-C8-N9-O10 -104° | 5.0
4: C1-P2-C4-O5 51°; P2-C4-O5-C6 173°; C4-O5-C6-O7 0°; O5-C6-C8-N9 178°; C6-C8-N9-O10 -89° | 7.8

CP(C)COC(=O)Cc1ccc(C#N)cc1

1: C1-P2-C4-O5 -50°; P2-C4-O5-C6 -100°; C4-O5-C6-O7 -3°; O5-C6-C8-C9 -80°; C6-C8-C9-C10 95° | 0.0
2: C1-P2-C4-O5 -50°; P2-C4-O5-C6 -168°; C4-O5-C6-O7 -3°; O5-C6-C8-C9 -81°; C6-C8-C9-C10 106° | 6.4
3: C1-P2-C4-O5 -51°; P2-C4-O5-C6 -180°; C4-O5-C6-O7 0°; O5-C6-C8-C9 179°; C6-C8-C9-C10 -89° | 10.3

CP(C)COC(=O)Cc1ccco1

1: C1-P2-C4-O5 -49°; P2-C4-O5-C6 -101°; C4-O5-C6-O7 -6°; O5-C6-C8-C9 -80°; C6-C8-C9-C10 -95° | 0.0
2: C1-P2-C4-O5 -51°; P2-C4-O5-C6 -101°; C4-O5-C6-O7 -2°; O5-C6-C8-C9 -133°; C6-C8-C9-C10 -113° | 4.0
3: C1-P2-C4-O5 -50°; P2-C4-O5-C6 -165°; C4-O5-C6-O7 -3°; O5-C6-C8-C9 -56°; C6-C8-C9-C10 -91° | 4.9
4: C1-P2-C4-O5 -50°; P2-C4-O5-C6 -169°; C4-O5-C6-O7 -3°; O5-C6-C8-C9 -66°; C6-C8-C9-C10 -93° | 5.3

CS(=O)(=O)CC(=O)OCC(F)(F)F

1: C1-S2-C5-C6 71°; S2-C5-C6-O7 -72°; C5-C6-O8-C9 -178°; C6-O8-C9-C10 -102°; O8-C9-C10-F11 59° | 0.0
2: C1-S2-C5-C6 72°; S2-C5-C6-O7 -72°; C5-C6-O8-C9 -176°; C6-O8-C9-C10 -173°; O8-C9-C10-F11 -60° | 0.6
3: C1-S2-C5-C6 -71°; S2-C5-C6-O7 70°; C5-C6-O8-C9 176°; C6-O8-C9-C10 167°; O8-C9-C10-F11 59° | 0.6
4: C1-S2-C5-C6 -81°; S2-C5-C6-O7 -112°; C5-C6-O8-C9 -176°; C6-O8-C9-C10 178°; O8-C9-C10-F11 -59° | 2.7
5: C1-S2-C5-C6 -67°; S2-C5-C6-O7 77°; C5-C6-O8-C9 176°; C6-O8-C9-C10 -100°; O8-C9-C10-F11 60° | 3.0